Electron affinities of radicals (calculated, gas phase, 298.15 K, ±0.02 eV)

radical: anion; electron affinity (eV)
[CH2]C(=O)CC(CC=O)COC(F)(F)F: [CH2-]C(=O)CC(CC=O)COC(F)(F)F; 2.376
CC(=O)[CH]C(CC=O)COC(F)(F)F: CC(=O)[CH-]C(CC=O)COC(F)(F)F; 2.391
CC(=O)CC([CH]C=O)COC(F)(F)F: CC(=O)CC([CH-]C=O)COC(F)(F)F; 2.382
[CH2]C(=O)CC(CC=O)c1ccc(C(F)(F)F)cc1: [CH2-]C(=O)CC(CC=O)c1ccc(C(F)(F)F)cc1; 2.448
CC(=O)[CH]C(CC=O)c1ccc(C(F)(F)F)cc1: CC(=O)[CH-]C(CC=O)c1ccc(C(F)(F)F)cc1; 2.412
CC(=O)CC([CH]C=O)c1ccc(C(F)(F)F)cc1: CC(=O)CC([CH-]C=O)c1ccc(C(F)(F)F)cc1; 2.503
[CH2]C(=O)CC(N)CC=O: [CH2-]C(=O)CC(N)CC=O; 2.211
CC(=O)[CH]C(N)CC=O: CC(=O)[CH-]C(N)CC=O; 2.145
CC(=O)CC([NH])CC=O: CC(=O)CC([NH-])CC=O; 1.575
CC(=O)CC(N)[CH]C=O: CC(=O)CC(N)[CH-]C=O; 2.235
[CH2]C(=O)NC(C)CC=O: [CH2-]C(=O)NC(C)CC=O; 1.824
CC(=O)[N]C(C)CC=O: CC(=O)[N-]C(C)CC=O; 3.045
CC(=O)NC(C)[CH]C=O: CC(=O)NC(C)[CH-]C=O; 2.469
[CH2]C(=O)NC(CC=O)COC(C)=O: [CH2-]C(=O)NC(CC=O)COC(C)=O; 1.877
CC(=O)[N]C(CC=O)COC(C)=O: CC(=O)[N-]C(CC=O)COC(C)=O; 3.198
CC(=O)NC([CH]C=O)COC(C)=O: CC(=O)NC([CH-]C=O)COC(C)=O; 2.639
[CH2]C(=O)OCC(CC=O)NC(C)=O: [CH2-]C(=O)OCC(CC=O)NC(C)=O; 2.529
[CH2]C(=O)NCC(C#N)CC=O: [CH2-]C(=O)NCC(C#N)CC=O; 2.172
CC(=O)[N]CC(C#N)CC=O: CC(=O)[N-]CC(C#N)CC=O; 3.393
CC(=O)NC[C](C#N)CC=O: CC(=O)NC[C-](C#N)CC=O; 2.038
CC(=O)NCC(C#N)[CH]C=O: CC(=O)NCC(C#N)[CH-]C=O; 2.946